Molecules relaxed and distorted: calculated positions (Å); atoms in the order of the SMILES, hydrogens last

CP(C)[C@@H]1C[C@H]1/C=C\C=O

1.231 eV higher:
{"atoms": ["C", "P", "C", "C", "C", "C", "C", "C", "C", "O", "H", "H", "H", "H", "H", "H", "H", "H", "H", "H", "H", "H", "H"],
 "positions": [[-2.389, -0.932, -0.442], [-0.776, -1.637, -0.605], [-0.804, -2.138, -2.384], [0.335, -0.28, -0.765], [1.819, -0.455, -0.448], [0.97, 0.176, 0.547], [1.076, 1.725, 0.734], [0.898, 2.489, 1.899], [0.608, 1.851, 3.225], [0.385, 2.504, 4.126], [-2.474, -0.121, -1.134], [-3.155, -1.652, -0.51], [-2.377, -0.352, 0.537], [-1.138, -1.254, -3.03], [-1.524, -2.924, -2.512], [0.15, -2.461, -2.765], [-0.019, 0.516, -1.455], [2.499, 0.211, -1.01], [2.189, -1.442, -0.21], [0.722, -0.293, 1.415], [1.28, 2.238, -0.14], [1.028, 3.555, 1.892], [0.494, 0.686, 3.229]]}

Relaxed:
{"atoms": ["C", "P", "C", "C", "C", "C", "C", "C", "C", "O", "H", "H", "H", "H", "H", "H", "H", "H", "H", "H", "H", "H", "H"],
 "positions": [[-2.348, -0.871, -0.45], [-0.728, -1.717, -0.621], [-0.8, -2.151, -2.404], [0.349, -0.258, -0.722], [1.817, -0.418, -0.461], [0.955, 0.255, 0.576], [1.072, 1.709, 0.738], [0.906, 2.429, 1.861], [0.571, 1.862, 3.168], [0.424, 2.54, 4.165], [-2.495, -0.113, -1.221], [-3.15, -1.605, -0.52], [-2.408, -0.398, 0.529], [-1.077, -1.294, -3.02], [-1.533, -2.943, -2.554], [0.171, -2.523, -2.726], [0.07, 0.511, -1.436], [2.499, 0.207, -1.019], [2.183, -1.406, -0.223], [0.735, -0.334, 1.454], [1.318, 2.248, -0.173], [1.019, 3.504, 1.839], [0.452, 0.769, 3.225]]}

CCCOC(=O)CON=O

Relaxed:
{"atoms": ["C", "C", "C", "O", "C", "O", "C", "O", "N", "O", "H", "H", "H", "H", "H", "H", "H", "H", "H"],
 "positions": [[-0.172, 2.678, -0.872], [-0.582, 2.301, 0.544], [0.068, 1.026, 1.022], [-0.394, -0.045, 0.173], [0.145, -1.242, 0.427], [0.942, -1.474, 1.293], [-0.376, -2.258, -0.568], [-0.025, -3.574, -0.199], [1.343, -3.804, -0.587], [1.699, -4.855, -0.232], [-0.477, 1.911, -1.582], [0.91, 2.791, -0.944], [-0.628, 3.619, -1.174], [-1.666, 2.195, 0.611], [-0.297, 3.092, 1.241], [1.155, 1.075, 0.954], [-0.198, 0.789, 2.051], [-1.461, -2.216, -0.607], [0.017, -2.01, -1.555]]}

3.397 eV higher:
{"atoms": ["C", "C", "C", "O", "C", "O", "C", "O", "N", "O", "H", "H", "H", "H", "H", "H", "H", "H", "H"],
 "positions": [[-0.241, 2.661, -0.855], [-0.626, 2.316, 0.616], [-0.005, 0.923, 1.119], [-0.397, -0.065, 0.084], [0.204, -1.346, 0.427], [0.913, -1.431, 1.226], [-0.41, -2.271, -0.531], [0.041, -3.569, -0.143], [1.292, -3.731, -0.588], [1.634, -4.828, -0.124], [-0.448, 1.883, -1.657], [0.828, 2.725, -0.906], [-0.557, 3.674, -1.11], [-1.59, 2.021, 0.642], [-0.339, 3.046, 1.146], [1.133, 1.127, 0.876], [-0.372, 0.714, 1.998], [-1.417, -2.258, -0.486], [0.074, -2.105, -1.454]]}

O=C(O)BC[C@@H]1CO1

Relaxed:
{"atoms": ["O", "C", "O", "B", "C", "C", "C", "O", "H", "H", "H", "H", "H", "H", "H"],
 "positions": [[1.455, 1.036, 1.849], [1.736, 0.68, 0.724], [2.381, 1.463, -0.149], [1.344, -0.789, 0.314], [-0.135, -1.16, -0.007], [-1.125, -0.036, 0.097], [-2.176, 0.168, -0.896], [-0.994, 0.978, -0.906], [2.518, 2.317, 0.286], [2.191, -1.622, 0.351], [-0.436, -2.004, 0.622], [-0.135, -1.559, -1.029], [-1.284, 0.364, 1.092], [-3.083, 0.693, -0.624], [-2.258, -0.527, -1.723]]}

2.721 eV higher:
{"atoms": ["O", "C", "O", "B", "C", "C", "C", "O", "H", "H", "H", "H", "H", "H", "H"],
 "positions": [[1.391, 1.145, 1.772], [1.684, 0.643, 0.685], [2.525, 1.499, -0.114], [1.32, -0.787, 0.361], [-0.048, -1.223, -0.035], [-1.112, 0.121, 0.16], [-2.069, 0.056, -0.879], [-0.943, 1.019, -0.881], [2.539, 2.338, 0.234], [2.308, -1.661, 0.244], [-0.341, -1.884, 0.63], [-0.133, -1.561, -1.177], [-1.198, 0.512, 1.106], [-3.009, 0.828, -0.569], [-2.073, -0.553, -1.734]]}